**Calculated bond dissociation enthalpies (gas phase, 298.15 K, ±2 kJ/mol)**

CC(=O)OC(C[N+](=O)[O-])C1CC1

bond	radicals formed	bond dissociation enthalpy (kJ/mol)
C-N	[CH2]C(OC(C)=O)C1CC1 + O=[N+][O-]	259
C-O	CC([O])=O + O=[N+]([O-])C[CH]C1CC1	363
C-C	CC(=O)O[CH]C1CC1 + [CH2][N+](=O)[O-]	368
C-C	methyl radical, [CH3] + O=[C]OC(C[N+](=O)[O-])C1CC1	398
C-H	CC(=O)O[C](C[N+](=O)[O-])C1CC1 + hydrogen atom, [H]	403
C-H	[CH2]C(=O)OC(C[N+](=O)[O-])C1CC1 + hydrogen atom, [H]	413
C-C	CC(=O)O[CH]C[N+](=O)[O-] + [CH]1CC1	413
C-H	CC(=O)OC([CH][N+](=O)[O-])C1CC1 + hydrogen atom, [H]	416
C-O	acetyl radical, C[C]=O + [O]C(C[N+](=O)[O-])C1CC1	426
C-H	CC(=O)OC(C[N+](=O)[O-])[C]1CC1 + hydrogen atom, [H]	451
C-H	CC(=O)OC(C[N+](=O)[O-])C1[CH]C1 + hydrogen atom, [H]	457

CSCOC(=O)CC(N)=O

bond	radicals formed	bond dissociation enthalpy (kJ/mol)
C-S	C[S] + [CH2]OC(=O)CC(N)=O	304
C-S	methyl radical, [CH3] + NC(=O)CC(=O)OC[S]	309
C-O	[CH2]SC + NC(=O)CC([O])=O	349
C-C	[CH2]C(=O)OCSC + N[C]=O	353
C-C	CSCO[C]=O + [CH2]C(N)=O	380
C-H	CSCOC(=O)[CH]C(N)=O + hydrogen atom, [H]	389
C-H	CS[CH]OC(=O)CC(N)=O + hydrogen atom, [H]	398
C-H	[CH2]SCOC(=O)CC(N)=O + hydrogen atom, [H]	398
C-O	CSC[O] + NC(=O)C[C]=O	412
C-N	CSCOC(=O)C[C]=O + amino radical, [NH2]	425
N-H	CSCOC(=O)CC([NH])=O + hydrogen atom, [H]	483

COC(C[N+](=O)[O-])=NCc1ccco1

bond	radicals formed	bond dissociation enthalpy (kJ/mol)
C-N	[CH2]C(=NCc1ccco1)OC + O=[N+][O-]	215
C-N	COC(=[N])C[N+](=O)[O-] + [CH2]c1ccco1	276
C-O	methyl radical, [CH3] + [O]C(C[N+](=O)[O-])=NCc1ccco1	308
C-H	COC(C[N+](=O)[O-])=N[CH]c1ccco1 + hydrogen atom, [H]	334
C-C	CO[C]=NCc1ccco1 + [CH2][N+](=O)[O-]	383
C-O	methoxy radical, C[O] + O=[N+]([O-])C[C]=NCc1ccco1	407
C-H	COC([CH][N+](=O)[O-])=NCc1ccco1 + hydrogen atom, [H]	408
C-H	[CH2]OC(C[N+](=O)[O-])=NCc1ccco1 + hydrogen atom, [H]	417
C-C	[CH2]N=C(C[N+](=O)[O-])OC + [c]1ccco1	420
C-H	COC(C[N+](=O)[O-])=NCc1cc[c]o1 + hydrogen atom, [H]	502
C-H	COC(C[N+](=O)[O-])=NCc1c[c]co1 + hydrogen atom, [H]	502
C-H	COC(C[N+](=O)[O-])=NCc1[c]cco1 + hydrogen atom, [H]	503